## Proton affinities of C1OC2CCSC2O1, calculated (isolated molecules, 298.15 K, machine-learned potential, ±1.9 kJ/mol)

| ion formed | atom | proton affinity (kJ/mol) |
| --- | --- | --- |
| C1OC2CC[SH+]C2O1 | S | 834 |
| C1OC2CCSC2[OH+]1 | O | 810 |
| C1OC2SCCC2[OH+]1 | O | 790 |